Calculated positions (nm), a molecule relaxed and distorted. Atoms in the order of the SMILES, hydrogens last

CS/C=C\c1cccc(C(C)(C)C)c1

809.4 kJ/mol higher:
32
positions
C -0.0994 0.1218 -0.4618
S -0.0654 0.0879 -0.2816
C -0.0088 -0.0743 -0.3402
C 0.0394 -0.1583 -0.2494
C 0.0467 -0.1703 -0.0888
C 0.0416 -0.2809 -0.0172
C 0.0153 -0.2879 0.1171
C 0.0075 -0.1848 0.1940
C 0.0251 -0.0568 0.1128
C 0.0099 0.0819 0.1945
C -0.0148 0.0612 0.3535
C 0.1362 0.1628 0.1626
C -0.0935 0.1651 0.1383
C 0.0212 -0.0643 -0.0239
H -0.0203 0.1315 -0.5187
H -0.1566 0.2246 -0.4474
H -0.1696 0.0673 -0.4944
H 0.0191 -0.0865 -0.4324
H 0.0875 -0.2568 -0.2737
H 0.0344 -0.3781 -0.0924
H -0.0018 -0.3805 0.1719
H 0.0113 -0.1750 0.2870
H 0.0723 0.0316 0.3714
H -0.0239 0.1725 0.3980
H -0.0946 0.0135 0.3678
H 0.2247 0.1143 0.1997
H 0.1380 0.2603 0.2337
H 0.1374 0.1968 0.0642
H -0.2069 0.1197 0.1412
H -0.1208 0.2676 0.1832
H -0.0930 0.2083 0.0269
H 0.0423 0.0515 -0.0597

Relaxed:
32
positions
C -0.1107 0.1333 -0.4585
S -0.0583 0.0889 -0.2920
C 0.0105 -0.0679 -0.3264
C 0.0453 -0.1637 -0.2386
C 0.0343 -0.1625 -0.0928
C 0.0286 -0.2852 -0.0252
C 0.0152 -0.2882 0.1126
C 0.0086 -0.1695 0.1856
C 0.0166 -0.0461 0.1215
C 0.0131 0.0867 0.1964
C -0.0072 0.0677 0.3464
C 0.1457 0.1604 0.1745
C -0.1020 0.1725 0.1427
C 0.0299 -0.0450 -0.0177
H -0.0258 0.1346 -0.5263
H -0.1529 0.2334 -0.4523
H -0.1869 0.0647 -0.4945
H 0.0251 -0.0870 -0.4321
H 0.0836 -0.2554 -0.2818
H 0.0333 -0.3773 -0.0816
H 0.0097 -0.3831 0.1641
H -0.0019 -0.1750 0.2929
H 0.0744 0.0111 0.3913
H -0.0107 0.1653 0.3950
H -0.1009 0.0163 0.3680
H 0.2292 0.1015 0.2124
H 0.1444 0.2562 0.2270
H 0.1633 0.1801 0.0688
H -0.1977 0.1223 0.1573
H -0.1048 0.2682 0.1953
H -0.0907 0.1929 0.0363
H 0.0401 0.0499 -0.0682